**Effects of one substituent (computed, isolated molecules, 298.15 K, machine-learned potential, ±2 kJ/mol)**

Bond dissociation enthalpy:

| substituent | molecule | product | bond dissociation enthalpy (kJ/mol) |
| --- | --- | --- | --- |
| methylthio | methylthiobenzene, CSc1ccccc1 | CSc1cc[c]cc1 + [H] | 471 |
| aminomethyl | aminomethylbenzene, NCc1ccccc1 | NCc1cc[c]cc1 + [H] | 472 |
| methoxycarbonyl | methoxycarbonylbenzene, COC(=O)c1ccccc1 | COC(=O)c1cc[c]cc1 + [H] | 472 |
| benzyl | benzylbenzene, c1ccc(Cc2ccccc2)cc1 | [c]1ccc(Cc2ccccc2)cc1 + [H] | 472 |
| methyl | toluene, Cc1ccccc1 | Cc1cc[c]cc1 + [H] | 472 |
| phenyl | biphenyl, c1ccc(-c2ccccc2)cc1 | [c]1ccc(-c2ccccc2)cc1 + [H] | 473 |
| chloro | chlorobenzene, Clc1ccccc1 | Clc1cc[c]cc1 + [H] | 475 |
| dimethylamino | dimethylaminobenzene, CN(C)c1ccccc1 | CN(C)c1cc[c]cc1 + [H] | 476 |

| substituent | molecule | product | bond dissociation enthalpy (kJ/mol) |
| --- | --- | --- | --- |
| isopropyl | CC(=O)NC1CCN(C(C)C)CC1 | CC(=O)NC1C[CH]N(C(C)C)CC1 + [H] | 380 |
| benzyl | CC(=O)NC1CCN(Cc2ccccc2)CC1 | CC(=O)NC1C[CH]N(Cc2ccccc2)CC1 + [H] | 382 |
| ethyl | CCN1CCC(NC(C)=O)CC1 | CCN1[CH]CC(NC(C)=O)CC1 + [H] | 385 |
| cyclopropyl | CC(=O)NC1CCN(C2CC2)CC1 | CC(=O)NC1C[CH]N(C2CC2)CC1 + [H] | 387 |
| methylthio | CSN1CCC(NC(C)=O)CC1 | CSN1[CH]CC(NC(C)=O)CC1 + [H] | 393 |
| cyano | CC(=O)NC1CCN(C#N)CC1 | CC(=O)NC1C[CH]N(C#N)CC1 + [H] | 396 |
| vinyl | C=CN1CCC(NC(C)=O)CC1 | C=CN1[CH]CC(NC(C)=O)CC1 + [H] | 397 |
| trifluoromethyl | CC(=O)NC1CCN(C(F)(F)F)CC1 | CC(=O)NC1C[CH]N(C(F)(F)F)CC1 + [H] | 398 |

Hydrolysis of the C(=O)-N bond with O:

| substituent | molecule | product | reaction enthalpy (kJ/mol) |
| --- | --- | --- | --- |
| fluoro | COCC(=O)N(C)CF | CNCF + COCC(=O)O | 13 |
| nitro | COCC(=O)N(C)C[N+](=O)[O-] | CNC[N+](=O)[O-] + COCC(=O)O | 15 |
| ethynyl | C#CCN(C)C(=O)COC | C#CCNC + COCC(=O)O | 24 |
| methylthio | COCC(=O)N(C)CSC | CNCSC + COCC(=O)O | 28 |
| cyclopropyl | COCC(=O)N(C)CC1CC1 | CNCC1CC1 + COCC(=O)O | 28 |
| tert-butyl | COCC(=O)N(C)CC(C)(C)C | CNCC(C)(C)C + COCC(=O)O | 28 |
| hydroxymethyl | COCC(=O)N(C)CCO | CNCCO + COCC(=O)O | 29 |
| phenyl | COCC(=O)N(C)Cc1ccccc1 | CNCc1ccccc1 + COCC(=O)O | 31 |